## Computed effects of one substituent (isolated molecules, 298.15 K, machine-learned potential, ±2 kJ/mol)

### Bond dissociation enthalpy

substituent: molecule | product | bond dissociation enthalpy (kJ/mol)
methyl: CN1CCC(CO)C1 | CN1[CH]C(CO)CC1 + [H] | 387.6
trifluoromethyl: OCC1CCN(C(F)(F)F)C1 | OCC1[CH]N(C(F)(F)F)CC1 + [H] | 393.5
methylsulfonyl: CS(=O)(=O)N1CCC(CO)C1 | CS(=O)(=O)N1[CH]C(CO)CC1 + [H] | 386.6
benzyl: OCC1CCN(Cc2ccccc2)C1 | OCC1[CH]N(Cc2ccccc2)CC1 + [H] | 389.0
ethyl: CCN1CCC(CO)C1 | CCN1[CH]C(CO)CC1 + [H] | 387.9
carbamoyl: NC(=O)N1CCC(CO)C1 | NC(=O)N1[CH]C(CO)CC1 + [H] | 382.0
acetoxy: CC(=O)ON1CCC(CO)C1 | CC(=O)ON1[CH]C(CO)CC1 + [H] | 398.7
carboxy: O=C(O)N1CCC(CO)C1 | O=C(O)N1[CH]C(CO)CC1 + [H] | 384.1
hydroxy: OCC1CCN(O)C1 | OCC1[CH]N(O)CC1 + [H] | 397.6
dimethylamino: CN(C)N1CCC(CO)C1 | CN(C)N1[CH]C(CO)CC1 + [H] | 384.1
cyano: N#CN1CCC(CO)C1 | N#CN1[CH]C(CO)CC1 + [H] | 389.7
methylthio: CSN1CCC(CO)C1 | CSN1[CH]C(CO)CC1 + [H] | 381.8

methoxycarbonyl: COC(=O)c1cccc(C(=O)OCC=O)c1 | COC(=O)c1[c]c(C(=O)OCC=O)ccc1 + [H] | 480.2
dimethylamino: CN(C)c1cccc(C(=O)OCC=O)c1 | CN(C)c1[c]c(C(=O)OCC=O)ccc1 + [H] | 474.6
phenyl: O=CCOC(=O)c1cccc(-c2ccccc2)c1 | O=CCOC(=O)c1[c]c(-c2ccccc2)ccc1 + [H] | 475.0
tert-butyl: CC(C)(C)c1cccc(C(=O)OCC=O)c1 | CC(C)(C)c1[c]c(C(=O)OCC=O)ccc1 + [H] | 470.1
isopropyl: CC(C)c1cccc(C(=O)OCC=O)c1 | CC(C)c1[c]c(C(=O)OCC=O)ccc1 + [H] | 472.5
bromo: O=CCOC(=O)c1cccc(Br)c1 | O=CCOC(=O)c1[c]c(Br)ccc1 + [H] | 481.4
carboxy: O=CCOC(=O)c1cccc(C(=O)O)c1 | O=CCOC(=O)c1[c]c(C(=O)O)ccc1 + [H] | 480.9
methylsulfonyl: CS(=O)(=O)c1cccc(C(=O)OCC=O)c1 | CS(=O)(=O)c1[c]c(C(=O)OCC=O)ccc1 + [H] | 482.6
formyl: O=CCOC(=O)c1cccc(C=O)c1 | O=CCOC(=O)c1[c]c(C=O)ccc1 + [H] | 478.9
cyclopropyl: O=CCOC(=O)c1cccc(C2CC2)c1 | O=CCOC(=O)c1[c]c(C2CC2)ccc1 + [H] | 473.4
hydroxymethyl: O=CCOC(=O)c1cccc(CO)c1 | O=CCOC(=O)c1[c]c(CO)ccc1 + [H] | 480.3
nitro: O=CCOC(=O)c1cccc([N+](=O)[O-])c1 | O=CCOC(=O)c1[c]c([N+](=O)[O-])ccc1 + [H] | 488.2

### Deprotonation enthalpy

substituent: molecule | product | deprotonation enthalpy (kJ/mol)
hydroxy: CS(=O)C(=O)CC(=O)O | CS(=O)C(=O)[CH-]C(=O)O | 1333.1
trimethylsilyl: CS(=O)C(=O)CC(=O)[Si](C)(C)C | CS(=O)C(=O)[CH-]C(=O)[Si](C)(C)C | 1358.8
aminomethyl: CS(=O)C(=O)CC(=O)CN | CS(=O)C(=O)[CH-]C(=O)CN | 1360.7
methylsulfonyl: CS(=O)C(=O)CC(=O)S(C)(=O)=O | CS(=O)C(=O)[CH-]C(=O)S(C)(=O)=O | 1331.1
H: CS(=O)C(=O)CC=O | CS(=O)C(=O)[CH-]C=O | 1349.3
isopropenyl: C=C(C)C(=O)CC(=O)S(C)=O | C=C(C)C(=O)[CH-]C(=O)S(C)=O | 1376.3